Enthalpies of isomers of C7H11ClO2 (calculated, isolated molecules, 298.15 K, ±0.8 kJ/mol):

isomer: ΔH relative to the lowest isomer listed (kJ/mol)
- CC(=O)O[C@H]1CC[C@H]1CCl: 6.4
- CC(=O)O[C@H]1CC[C@@H]1CCl: 0.0